Calculated isomers of C13H13NO2 (isolated molecules, 298.15 K, machine-learned potential, ±0.7 kcal/mol):

| isomer | ΔH relative to the lowest isomer listed (kcal/mol) |
| --- | --- |
| CC(=O)Nc1cc2ccc(C3CC3)cc2o1 | 0.0 |
| C#CCCC(=O)O/N=C/Cc1ccccc1 | 60.5 |
| C=C[C@H]1CCC=C1c1ccc([N+](=O)[O-])cc1 | 68.5 |
| C=C/C=C(/c1ccc([N+](=O)[O-])cc1)C1CC1 | 89.0 |